# Conformers (computed, gas phase, atoms numbered as in the SMILES, hydrogens last, ±0.1 kcal/mol)

## O=[N+]([O-])/N=C/C=C/CF

conformer	shape	energy above the lowest (kcal/mol)
1	O1-N2-N4-C5 -149°; N4-C5-C6-C7 -179°; C6-C7-C8-F9 0°	0.00
2	O1-N2-N4-C5 -149°; N4-C5-C6-C7 179°; C6-C7-C8-F9 -129°	0.85
3	O1-N2-N4-C5 -149°; N4-C5-C6-C7 3°; C6-C7-C8-F9 1°	2.10
4	O1-N2-N4-C5 -38°; N4-C5-C6-C7 13°; C6-C7-C8-F9 -130°	3.54

## O=[N+]([O-])/N=C/C=C\CF

conformer	shape	energy above the lowest (kcal/mol)
1	O1-N2-N4-C5 -139°; N4-C5-C6-C7 -178°; C6-C7-C8-F9 2°	0.00
2	O1-N2-N4-C5 -161°; N4-C5-C6-C7 -6°; C6-C7-C8-F9 -173°	0.35
3	O1-N2-N4-C5 -149°; N4-C5-C6-C7 -175°; C6-C7-C8-F9 -139°	0.64

## O=[N+]([O-])/N=C\C=C/CF

conformer	shape	energy above the lowest (kcal/mol)
1	O1-N2-N4-C5 -91°; N4-C5-C6-C7 179°; C6-C7-C8-F9 0°	0.00
2	O1-N2-N4-C5 -99°; N4-C5-C6-C7 71°; C6-C7-C8-F9 127°	2.84
3	O1-N2-N4-C5 92°; N4-C5-C6-C7 -83°; C6-C7-C8-F9 -19°	3.48

## O=[N+]([O-])/N=C\C=C\CF

conformer	shape	energy above the lowest (kcal/mol)
1	O1-N2-N4-C5 -91°; N4-C5-C6-C7 -180°; C6-C7-C8-F9 0°	0.00
2	O1-N2-N4-C5 93°; N4-C5-C6-C7 179°; C6-C7-C8-F9 -129°	0.71
3	O1-N2-N4-C5 87°; N4-C5-C6-C7 40°; C6-C7-C8-F9 0°	2.81
4	O1-N2-N4-C5 -85°; N4-C5-C6-C7 -46°; C6-C7-C8-F9 125°	4.21
5	O1-N2-N4-C5 87°; N4-C5-C6-C7 44°; C6-C7-C8-F9 129°	4.90

## O=[N+]([O-])/N=C/C=C/F

conformer	shape	energy above the lowest (kcal/mol)
1	O1-N2-N4-C5 -20°; N4-C5-C6-C7 179°	0.00
2	O1-N2-N4-C5 -22°; N4-C5-C6-C7 7°	2.33

## O=[N+]([O-])/N=C/C=C\F

conformer	shape	energy above the lowest (kcal/mol)
1	O1-N2-N4-C5 150°; N4-C5-C6-C7 179°	0.00
2	O1-N2-N4-C5 -34°; N4-C5-C6-C7 -4°	3.92